Conformers of CO[C@@]12C[C@@H](/N=C/c3nnn[nH]3)C[C@@H]1C2 (calculated, gas phase, atoms numbered as in the SMILES, hydrogens last, machine-learned potential, ±0.1 kcal/mol)

conformer,shape,relative energy (kcal/mol)
1,C1-O2-C3-C4 74°; C4-C5-N6-C7 -123°; N6-C7-C8-N9 180°,0.00
2,C1-O2-C3-C4 -67°; C4-C5-N6-C7 -126°; N6-C7-C8-N9 179°,0.42
3,C1-O2-C3-C4 77°; C4-C5-N6-C7 58°; N6-C7-C8-N9 -180°,3.32
4,C1-O2-C3-C4 -71°; C4-C5-N6-C7 59°; N6-C7-C8-N9 180°,3.84